**Geometry of FC(F)(F)OC[C@H]1SCNC[C@@H]1Sc1cnccn1, C10H12F3N3OS2, calculated (gas phase, Å, at the energy minimum)**

Rotational constants (GHz): 0.441, 0.266, 0.193

31
FC(F)(F)OC[C@H]1SCNC[C@@H]1Sc1cnccn1
F 0.243 1.090 2.837
C -0.783 1.697 2.223
F -1.801 1.688 3.091
F -0.439 2.952 1.994
O -1.095 1.126 1.057
C -1.523 -0.243 1.147
C -1.601 -0.800 -0.258
S -2.901 0.097 -1.164
C -2.717 -0.818 -2.732
N -1.395 -0.775 -3.293
C -0.393 -1.371 -2.427
C -0.278 -0.750 -1.026
S 1.019 -1.682 -0.147
C 1.995 -0.389 0.558
C 2.820 -0.719 1.643
N 3.612 0.175 2.217
C 3.566 1.415 1.717
C 2.746 1.740 0.649
N 1.962 0.836 0.054
H -2.503 -0.282 1.624
H -0.801 -0.812 1.732
H -1.920 -1.843 -0.160
H -3.435 -0.374 -3.417
H -2.993 -1.859 -2.562
H -1.144 0.183 -3.506
H -0.633 -2.434 -2.326
H 0.577 -1.307 -2.916
H 0.077 0.279 -1.091
H 2.826 -1.725 2.044
H 4.197 2.159 2.184
H 2.713 2.746 0.254